**Geometry and vibrations of COC(=O)[C@@H]1CCC[C@H](C=O)C1, C9H14O3, computed (gas phase, Å, at the energy minimum)**

26
C9H14O3
H -4.388 0.915 -1.922
H -0.860 2.070 -0.052
H -3.903 -0.781 -2.198
H 0.905 -0.964 2.129
C 0.908 1.615 1.113
H 0.129 -2.105 0.079
H 0.503 1.480 -0.997
H 2.663 0.689 0.267
H 1.319 2.622 1.037
H 2.687 0.763 2.013
C 2.557 -1.875 1.223
C -3.562 0.250 -2.141
H 0.342 1.573 2.048
C 2.036 0.590 1.157
H -1.194 -0.164 0.915
O 3.742 -1.646 1.209
H 2.190 -2.919 1.239
C 1.479 -0.824 1.203
C -0.038 1.355 -0.054
O -2.643 0.409 -1.054
C -1.519 -0.321 -1.162
C -0.594 -0.073 0.004
O -1.297 -1.059 -2.089
H 1.091 -1.027 -0.911
C 0.535 -1.094 0.027
H -3.088 0.520 -3.081

Vibrational wavenumbers, cm⁻¹: 27, 59, 96, 117, 147, 153, 184, 236, 266, 285, 305, 357, 374, 426, 479, 517, 673, 707, 771, 795, 841, 859, 898, 917, 936, 970, 980, 1039, 1064, 1077, 1091, 1130, 1159, 1181, 1186, 1211, 1222, 1239, 1278, 1289, 1304, 1334, 1336, 1349, 1375, 1384, 1404, 1414, 1426, 1479, 1488, 1492, 1496, 1496, 1509, 1510, 1778, 1791, 2908, 2984, 3020, 3025, 3035, 3042, 3044, 3065, 3084, 3090, 3098, 3101, 3147, 3180
Zero-point energy: 6.059 eV
Entropy at 298.15 K (vibrations below 60 cm^-1 counted as 60): 457.4 J/(mol K)
Rotational constants (GHz): 2.081, 0.472, 0.406